Enthalpies of isomers of C9H12O2, computed (gas phase, 298.15 K, machine-learned potential, ±2 kJ/mol)

| isomer | relative enthalpy (kJ/mol) |
| --- | --- |
| C=C[C@@H](C=O)O/C=C/C(=C)C | 227.2 |
| CC(=O)CC=C=CCC(C)=O | 163.9 |
| C[C@@H](O)[C@H](O)c1ccccc1 | 0.0 |